A distorted molecule, calculated positions (Å) and forces (eV/Å, ±0.009). Atoms in the order of the SMILES, hydrogens last

**Fc1nccc([SiH3])n1**

Energy above the relaxed shape: 0.290 eV

atom,x (Å),y (Å),z (Å),Fx (eV/Å),Fy (eV/Å),Fz (eV/Å)
F1,-1.114,0.217,3.054,0.016,-0.002,-0.026
C2,-0.752,-0.192,1.851,-0.054,0.092,-0.052
N3,-0.968,-1.470,1.609,0.030,-0.076,-0.052
C4,-0.600,-1.873,0.392,-0.079,0.010,0.036
C5,-0.037,-1.008,-0.537,-0.127,-0.065,0.041
C6,0.137,0.319,-0.156,0.115,-0.838,0.457
Si7,0.977,1.535,-1.251,-2.443,2.666,-0.361
N8,-0.232,0.733,1.075,0.056,0.055,-0.020
H9,-0.765,-2.918,0.166,0.007,-0.015,0.003
H10,0.253,-1.355,-1.517,0.014,-0.014,0.015
H11,2.098,2.172,-0.640,0.856,0.088,0.372
H12,-0.105,2.720,-1.463,1.237,-1.336,0.224
H13,1.206,1.012,-2.563,0.372,-0.564,-0.636

Bond to hydrogen, length, relaxed length, force on H away from its neighbour:
C4–H9 1.082 1.082 0.013
C5–H10 1.079 1.079 -0.005
Si7–H11 1.427 1.471 0.871
Si7–H12 1.619 1.472 -1.834
Si7–H13 1.431 1.475 0.849